Arch cut from diamond, C23H38, heated, 1.5 ps at each temperature, computed

| temperature (K) | bonds left from before heating | pieces | outcome |
| --- | --- | --- | --- |
| 300 | 100% | 1 | bends but holds |
| 700 | 100% | 1 | holds its shape |
| 1100 | 100% | 1 | holds its shape |
| 1600 | 100% | 1 | holds its shape |
| 2200 | 100% | 1 | bends but holds |

Cactus cut from silicon carbide, C18H40Si18, heated, 1.5 ps at each temperature

temperature (K): 300, 700, 1100, 1600, 2200
bonds left from before heating: 100%, 100%, 100%, 100%, 100%
pieces: 1, 1, 1, 1, 1
outcome: holds its shape, holds its shape, holds its shape, holds its shape, holds its shape

Horse cut from copper, Cu66

Root-mean-square spreads of the atoms along three axes (Å): as cut 6.3 × 3.1 × 1.7, relaxed 3.3 × 2.3 × 2.0

Energy released: 29.6 eV, error not measured

Tree cut from table salt, Na11Cl11, heated, 1.5 ps at each temperature

| temperature (K) | bonds left from before heating | pieces | outcome |
| --- | --- | --- | --- |
| 300 | 98% | 1 | bends but holds |
| 700 | 93% | 1 | bends but holds |
| 1100 | 76% | 1 | rearranges |
| 1600 | 68% | 1 | loses its order |
| 2200 | 37% | 1 | loses its order |